Deprotonation enthalpies, calculated (isolated molecules, 298.15 K, ±2 kJ/mol)

CN(C)C1CC(=O)N(Cl)C1:

ion formed: atom | deprotonation enthalpy (kJ/mol)
CN(C)C1[CH-]C(=O)N(Cl)C1: C | 1501.2

NCC(N)C(=O)OCC(F)(F)F:

NC[C-](N)C(=O)OCC(F)(F)F: C | 1498.7
[NH-]C(CN)C(=O)OCC(F)(F)F: N | 1571.3
[NH-]CC(N)C(=O)OCC(F)(F)F: N | 1583.5